Geometry (calculated, gas phase, Å, at the energy minimum)

28
C14H13N
H -2.51 0.03 2.11
H 2.85 0.97 1.77
H 1.33 -1.01 -2.31
H -1.26 1.53 -1.08
H -0.74 1.69 1.68
H 0.41 -3.10 2.04
C 2.14 1.38 -0.20
C 0.89 -0.07 -1.99
C -1.49 -0.28 2.00
C -1.03 1.58 -2.15
C -0.95 -0.50 -3.51
C -0.39 0.30 -2.60
H -0.36 2.43 -2.30
H -0.47 -1.42 -3.82
C 0.17 -2.05 1.96
H -1.96 1.76 -2.69
C -1.16 -1.64 2.10
H 1.64 2.23 1.69
C -2.19 -2.61 2.34
H -1.90 -0.25 -3.97
H 2.86 2.13 -0.52
C -0.48 0.65 1.76
C 1.91 1.25 1.29
H 2.18 -1.43 1.61
C 1.53 0.67 -1.11
N -3.02 -3.39 2.54
C 0.84 0.25 1.62
C 1.16 -1.11 1.72

Structure: C=C(C)C=C=CCc1ccc(C#N)cc1

17
C7H9Br
H 1.51 -1.49 -0.72
H -0.66 1.74 2.78
H 2.13 -0.83 1.58
H -1.94 -1.93 -0.08
C -0.07 0.56 -1.63
Br 0.55 3.40 1.31
C -1.69 -1.07 -0.69
C -0.44 -0.62 -0.79
C 1.22 -0.48 1.11
H 0.35 -2.26 0.35
C 0.66 0.61 1.59
H -2.50 -0.59 -1.22
H 0.39 1.34 -1.04
C 0.68 -1.29 -0.04
H 0.65 0.26 -2.40
H -0.95 0.97 -2.13
C 0.09 1.69 2.02

Structure: C=C(C)CC=C=CBr